**Deprotonation enthalpies, calculated (isolated molecules, 298.15 K, ±1.9 kJ/mol)**

**NC(=S)NF**

| ion formed | atom | deprotonation enthalpy (kJ/mol) |
| --- | --- | --- |
| NC(=S)[N-]F | N | 1377.2 |
| [NH-]C(=S)NF | N | 1418.8 |

**COC(=O)c1cccc(NC(=O)CN(C)C)c1**

| ion formed | atom | deprotonation enthalpy (kJ/mol) |
| --- | --- | --- |
| COC(=O)c1cccc([N-]C(=O)CN(C)C)c1 | N | 1448.3 |
| COC(=O)c1cccc(NC(=O)[CH-]N(C)C)c1 | C | 1519.3 |

**O=C(CCCl)NO**

| ion formed | atom | deprotonation enthalpy (kJ/mol) |
| --- | --- | --- |
| O=C(CCCl)[N-]O | N | 1408.2 |
| O=C(CCCl)N[O-] | O | 1453.4 |

**CCc1nc(O)co1**

| ion formed | atom | deprotonation enthalpy (kJ/mol) |
| --- | --- | --- |
| CCc1nc([O-])co1 | O | 1469.2 |